Computed isomers (isolated molecules, 298.15 K)

C4H9NO3S (±0.8 kJ/mol)

isomer: ΔH relative to the lowest isomer listed (kJ/mol)
CS(=O)(=O)/C=C/OCN: 0
CS(=O)(=O)/C=C\OCN: 13

C15H23F3N4O (±1.4 kJ/mol)

NCNC[C@@H]1CC[C@@H]2NC[C@H](COc3ccc[nH]3)[C@@]12C(F)(F)F: 59
NCNC[C@@H]1CC[C@@H]2NC[C@@H](COc3ccc[nH]3)[C@@]12C(F)(F)F: 48
NCNC[C@@H]1CC[C@@H]2NC[C@H](COc3ccc[nH]3)[C@]12C(F)(F)F: 14
NCNC[C@@H]1CC[C@@H]2NC[C@@H](COc3ccc[nH]3)[C@]12C(F)(F)F: 0

C15H28O2SSi (±1.2 kJ/mol)

C=C(CC[Si@@](C)(CC=O)[C@H]1OC[C@@H]1SC)C(C)(C)C: 0
C=C(CC[Si@@](C)(CC=O)[C@@H]1OC[C@@H]1SC)C(C)(C)C: 2
C=C(CC[Si@@](C)(CC=O)[C@@H]1OC[C@H]1SC)C(C)(C)C: 0
C=C(CC[Si@@](C)(CC=O)[C@H]1OC[C@H]1SC)C(C)(C)C: 0

C7H9NO (±1.7 kJ/mol)

Nc1ccc(C2CC2)o1: 0
c1cc(C2CCC2)no1: 79

C12H13F (±1 kJ/mol)

C=CC[C@@H]1C[C@H]1c1ccc(F)cc1: 0
C=CC[C@@H]1C[C@@H]1c1ccc(F)cc1: 3

C10H16F2O4S (±1.1 kJ/mol)

C=C[C@@]1(S(C)(=O)=O)CCOC[C@](O)(C(F)F)C1: 1
C=C[C@@]1(S(C)(=O)=O)CCOC[C@@](O)(C(F)F)C1: 0

C3H4F3NO (±0.8 kJ/mol)

O/N=C\CC(F)(F)F: 0
O/N=C/CC(F)(F)F: 1

C5H6N4O2S (±2 kJ/mol)

NS(=O)(=O)c1nnc2c(n1)CC2: 204
NC(=O)Cc1nnc(/C=N/O)s1: 88
CC(=O)NCC(=O)c1nnsn1: 0